Bond lengths and angles, calculated (isolated molecules, atoms numbered as in the SMILES, hydrogens last)

**COC/C=C/COOC**

bond: length (Å)
- C1-O2: 1.411
- O2-C3: 1.415
- C3-C4: 1.497
- C4=C5: 1.332
- C5-C6: 1.493
- C6-O7: 1.422
- O7-O8: 1.455
- O8-C9: 1.411

angle: value (degrees)
- C1-O2-C3: 112.2
- O2-C3-C4: 112.4
- C3-C4-C5: 124.0
- C4-C5-C6: 123.4
- C5-C6-O7: 112.6
- C6-O7-O8: 105.6
- O7-O8-C9: 105.3

**COC/C=C\COOC**

bond: length (Å)
- C1-O2: 1.412
- O2-C3: 1.415
- C3-C4: 1.499
- C4=C5: 1.335
- C5-C6: 1.495
- C6-O7: 1.422
- O7-O8: 1.455
- O8-C9: 1.412

angle: value (degrees)
- C1-O2-C3: 112.1
- O2-C3-C4: 111.6
- C3-C4-C5: 127.4
- C4-C5-C6: 126.4
- C5-C6-O7: 112.2
- C6-O7-O8: 105.4
- O7-O8-C9: 105.3

**COC/C=C/CS(C)(=O)=O**

bond: length (Å)
- C1-O2: 1.409
- O2-C3: 1.402
- C3-C4: 1.492
- C4=C5: 1.332
- C5-C6: 1.491
- C6-S7: 1.784
- S7-C8: 1.766
- S7=O9: 1.434
- S7=O10: 1.434

angle: value (degrees)
- C1-O2-C3: 111.6
- O2-C3-C4: 110.4
- C3-C4-C5: 124.3
- C4-C5-C6: 122.7
- C5-C6-S7: 112.8
- C6-S7-C8: 104.0
- C6-S7-O9: 107.9
- C6-S7-O10: 107.5
- C8-S7-O9: 107.9
- C8-S7-O10: 108.2
- O9-S7-O10: 120.1